## Enthalpies of isomers (computed, isolated molecules, 298.15 K)

### C12H14F3N3O3S (±0.9 kcal/mol)

isomer: ΔH relative to the lowest isomer listed (kcal/mol)
NS(=O)(=O)[C@H]1C[C@H]2[C@H](OC(F)(F)F)CC[C@H]2c2cncnc21: 0.0
O=C(O[C@H]1CS[C@H](NN(CO)C(F)(F)F)C1)c1ccccn1: 28.9

### C15H18N6O (±0.3 kcal/mol)

CN(c1nn[nH]n1)[C@H]1CCC[C@@H]1NOC#Cc1ccccc1: 0.0
CN(c1nn[nH]n1)[C@H]1CCC[C@H]1NOC#Cc1ccccc1: 0.9

### C12H11N3O (±0.3 kcal/mol)

N#Cc1ccc(C[C@](N)(C#N)[C@@H]2CO2)cc1: 0.0
N#Cc1ccc(C[C@](N)(C#N)[C@H]2CO2)cc1: 0.1

### C11H23N5O (±0.3 kcal/mol)

CC(=O)N[C@]12CNCC[C@@]1(N(C)C)NCNC2: 0.0
CC(=O)N[C@]12CNCC[C@]1(N(C)C)NCNC2: 4.0

### C10H10FNO (±0.6 kcal/mol)

C/C(=C/C(N)=O)c1ccc(F)cc1: 0.0
N#C[C@](O)(F)CCc1ccccc1: 7.6
CC[C@](O)(C#N)c1ccc(F)cc1: 10.4
C=C/C(Cc1ccc(F)cc1)=N/O: 49.2

### C10H22N2OP2 (±0.2 kcal/mol)

C=C[C@]1(P(C)C)CC[C@H](N(N)P(C)C)O1: 0.0
C=C[C@]1(P(C)C)CC[C@@H](N(N)P(C)C)O1: 1.3

### C9H14O3 (±0.5 kcal/mol)

CC(=O)[C@H]1C[C@@H](C(C)C)C(=O)O1: 0.0
C=C(C)C(=O)CCC(=O)COC: 36.7

### C15H22N2O (±0.3 kcal/mol)

OCc1ccc(NC[C@H]2CN[C@@H]3CC[C@@H]3C2)cc1: 0.0
OCc1ccc(NC[C@H]2CN[C@H]3CC[C@H]3C2)cc1: 1.0
OCc1ccc(NC[C@H]2CN[C@@H]3CC[C@H]3C2)cc1: 6.5
OCc1ccc(NC[C@H]2CN[C@H]3CC[C@@H]3C2)cc1: 6.5